Conformers, computed (gas phase, atoms numbered as in the SMILES, hydrogens last, ±0.1 kcal/mol)

N#CCOCOCC1CC1

conformer  shape                                                                                    ΔE (kcal/mol)
1          C2-C3-O4-C5 68°; C3-O4-C5-O6 63°; O4-C5-O6-C7 70°; C5-O6-C7-C8 179°; O6-C7-C8-C9 85°     0.00
2          C2-C3-O4-C5 87°; C3-O4-C5-O6 -58°; O4-C5-O6-C7 -72°; C5-O6-C7-C8 174°; O6-C7-C8-C9 79°   0.09
3          C2-C3-O4-C5 67°; C3-O4-C5-O6 61°; O4-C5-O6-C7 71°; C5-O6-C7-C8 -85°; O6-C7-C8-C9 -144°   0.20
4          C2-C3-O4-C5 -67°; C3-O4-C5-O6 -62°; O4-C5-O6-C7 -70°; C5-O6-C7-C8 179°; O6-C7-C8-C9 36°  0.69

C[C@@H](n1ccc2c1CCCC2)[C@@]12CCCS[C@@H]1[C@@H](OC(F)(F)F)C2

conformer  shape                                                                                                                                  ΔE (kcal/mol)
1          C1-C2-N3-C4 53°; C1-C2-C12-C13 79°; C17-C18-O19-C20 -173°; C18-O19-C20-F21 62°; C2 on C12 axial; C24 on C12 axial; C18 on C17 axial    0.00
2          C1-C2-N3-C4 53°; C1-C2-C12-C13 79°; C17-C18-O19-C20 -78°; C18-O19-C20-F21 -53°; C2 on C12 axial; C24 on C12 axial; C18 on C17 axial    0.70
3          C1-C2-N3-C4 52°; C1-C2-C12-C13 80°; C17-C18-O19-C20 84°; C18-O19-C20-F21 66°; C2 on C12 axial; C24 on C12 axial; C18 on C17 axial      2.75
4          C1-C2-N3-C4 42°; C1-C2-C12-C13 -74°; C17-C18-O19-C20 -176°; C18-O19-C20-F21 -60°; C2 on C12 axial; C24 on C12 axial; C18 on C17 axial  2.83

C[C@@H](n1ccc2c1CCCC2)[C@@]12CCCS[C@@H]1[C@H](OC(F)(F)F)C2

conformer  shape                                                                            ΔE (kcal/mol)
1          C1-C2-N3-C4 47°; C1-C2-C12-C13 71°; C17-C18-O19-C20 166°; C18-O19-C20-F21 -64°   0.00
2          C1-C2-N3-C4 48°; C1-C2-C12-C13 70°; C17-C18-O19-C20 112°; C18-O19-C20-F21 -174°  0.03
3          C1-C2-N3-C4 49°; C1-C2-C12-C13 70°; C17-C18-O19-C20 109°; C18-O19-C20-F21 68°    0.22
4          C1-C2-N3-C4 49°; C1-C2-C12-C13 70°; C17-C18-O19-C20 166°; C18-O19-C20-F21 -64°   1.23
5          C1-C2-N3-C4 54°; C1-C2-C12-C13 -48°; C17-C18-O19-C20 171°; C18-O19-C20-F21 -62°  2.30

C[C@@H](n1ccc2c1CCCC2)[C@@]12CCCS[C@H]1[C@@H](OC(F)(F)F)C2

conformer  shape                                                                                                                                              ΔE (kcal/mol)
1          C1-C2-N3-C4 77°; C1-C2-C12-C13 -34°; C17-C18-O19-C20 -93°; C18-O19-C20-F21 -62°; C2 on C12 axial; C24 on C12 equatorial; C18 on C17 equatorial     0.00
2          C1-C2-N3-C4 67°; C1-C2-C12-C13 -39°; C17-C18-O19-C20 -95°; C18-O19-C20-F21 57°; C2 on C12 axial; C24 on C12 equatorial; C18 on C17 equatorial      0.18
3          C1-C2-N3-C4 48°; C1-C2-C12-C13 40°; C17-C18-O19-C20 -169°; C18-O19-C20-F21 63°; C2 on C12 axial; C24 on C12 equatorial; C18 on C17 equatorial      1.70
4          C1-C2-N3-C4 82°; C1-C2-C12-C13 -39°; C17-C18-O19-C20 -168°; C18-O19-C20-F21 -177°                                                                  2.88
5          C1-C2-N3-C4 -132°; C1-C2-C12-C13 49°; C17-C18-O19-C20 -173°; C18-O19-C20-F21 -180°; C2 on C12 axial; C24 on C12 equatorial; C18 on C17 equatorial  3.01

CC[C@@H](Cl)C(=O)OC

conformer  shape                                                   ΔE (kcal/mol)
1          C1-C2-C3-Cl4 174°; C2-C3-C5-O6 -28°; C3-C5-O7-C8 177°   0.00
2          C1-C2-C3-Cl4 65°; C2-C3-C5-O6 -20°; C3-C5-O7-C8 177°    0.31
3          C1-C2-C3-Cl4 179°; C2-C3-C5-O6 124°; C3-C5-O7-C8 -179°  0.36
4          C1-C2-C3-Cl4 66°; C2-C3-C5-O6 120°; C3-C5-O7-C8 180°    0.62
5          C1-C2-C3-Cl4 -67°; C2-C3-C5-O6 74°; C3-C5-O7-C8 178°    1.02

COC/C(C)=C/N(C)C

conformer  shape                                                 ΔE (kcal/mol)
1          C1-O2-C3-C4 69°; O2-C3-C4-C5 61°; C4-C6-N7-C8 163°    0.00
2          C1-O2-C3-C4 -175°; O2-C3-C4-C5 63°; C4-C6-N7-C8 163°  0.38
3          C1-O2-C3-C4 68°; O2-C3-C4-C5 59°; C4-C6-N7-C8 150°    1.11
4          C1-O2-C3-C4 179°; O2-C3-C4-C5 180°; C4-C6-N7-C8 161°  1.27
5          C1-O2-C3-C4 174°; O2-C3-C4-C5 -64°; C4-C6-N7-C8 146°  1.61